Calculated conformers (gas phase, atoms numbered as in the SMILES, hydrogens last, from a machine-learned potential, ±0.004 eV):

**O=C(Oc1ccccc1)n1nc2ccccc2n1**

conformer: shape, ΔE (eV)
1: O1-C2-O3-C4 0°; C2-O3-C4-C5 58°; O1-C2-N10-N11 0°, 0.000
2: O1-C2-O3-C4 0°; C2-O3-C4-C5 91°; O1-C2-N10-N11 -1°, 0.008

**O=C(Oc1ccccc1/C=N\O)c1nnno1**

1: O1-C2-O3-C4 -3°; C2-O3-C4-C5 80°; C8-C9-C10-N11 -26°; C10-N11-O12-H23 -177°; O1-C2-C13-N14 174°, 0.000
2: O1-C2-O3-C4 -3°; C2-O3-C4-C5 92°; C8-C9-C10-N11 -29°; C10-N11-O12-H23 -176°; O1-C2-C13-N14 174°, 0.001
3: O1-C2-O3-C4 5°; C2-O3-C4-C5 -120°; C8-C9-C10-N11 -124°; C10-N11-O12-H23 -180°; O1-C2-C13-N14 -177°, 0.014